Calculated geometry (gas phase, Å, at the energy minimum)

**CSCNc1cccc(C=O)c1, C9H11NOS**

Rotational constants (GHz): 1.551, 0.424, 0.376

23
CSCNc1cccc(C=O)c1
N -0.514 -1.141 1.009
O 0.983 3.707 1.710
H -1.200 -0.653 1.560
C 2.322 1.418 -0.731
C 2.172 0.122 -1.208
C 0.404 -0.297 0.394
H -0.065 1.379 1.674
H -3.860 -0.865 -1.482
H -2.819 -0.103 -0.276
H 3.057 2.087 -1.158
C -1.004 -2.332 0.378
C 0.551 1.007 0.865
H -0.184 -3.015 0.161
H 1.115 -1.727 -1.058
C -3.211 -1.054 -0.631
C 1.223 -0.730 -0.659
C 1.648 3.232 0.817
S -1.882 -2.121 -1.207
H -3.790 -1.540 0.154
H -1.671 -2.827 1.081
H 2.431 3.831 0.319
C 1.502 1.853 0.307
H 2.792 -0.233 -2.019

**CSCNc1cccc(CN)c1, C9H14N2S**

Rotational constants (GHz): 1.141, 0.542, 0.430

26
CSCNc1cccc(CN)c1
C 0.765 -0.502 -1.358
C -2.195 1.402 1.195
H -0.405 -3.608 -1.573
C 1.204 1.949 -0.119
H 0.401 -2.953 -0.322
H -0.147 -1.676 -2.888
C -0.077 1.382 -0.086
H 0.235 -0.170 2.192
H -3.027 2.093 1.319
S -1.876 0.797 2.881
C 2.035 0.064 -1.375
C -0.284 0.160 -0.724
H 3.228 1.744 -0.767
H -2.541 0.576 0.580
H 1.376 2.901 0.366
H -0.770 2.859 1.084
H -0.555 -1.042 3.518
H 2.851 -0.451 -1.862
H 1.450 -2.226 -2.398
H -1.131 -1.258 1.854
C -0.714 -0.546 2.563
N -0.198 -2.734 -1.109
C 2.244 1.296 -0.760
C 0.501 -1.828 -2.023
N -1.114 2.086 0.536
H -1.256 -0.313 -0.724

**CSCNc1cccc(CO)c1, C9H13NOS**

Rotational constants (GHz): 1.522, 0.410, 0.367

25
CSCNc1cccc(CO)c1
C 0.200 2.626 -2.167
C 0.618 1.830 1.515
C 0.384 1.868 -0.877
H 0.473 3.631 0.350
C 0.369 -2.475 1.350
H 0.742 -0.095 2.440
C 0.652 0.441 1.508
O 0.894 2.051 -3.262
H 1.036 -2.249 2.180
C 0.491 2.549 0.333
N 0.661 -1.637 0.224
H -2.108 -2.060 -0.208
H 0.695 2.353 2.458
H 1.821 1.994 -3.022
H -3.291 -2.832 0.852
H 0.547 -3.506 1.051
H 0.337 -2.010 -0.653
C -2.241 -2.806 0.574
S -1.314 -2.359 2.049
H -1.948 -3.790 0.211
H 0.494 3.669 -2.019
H 0.351 -0.043 -1.836
H -0.849 2.619 -2.459
C 0.564 -0.248 0.295
C 0.421 0.479 -0.889